Bonds broken and formed, computed (gas phase, 298.15 K, bond dissociation enthalpies in kJ/mol, from a machine-learned potential, ±2 kJ/mol)

Cc1ccc(C)o1 + OO → Cc1ccc(CO)o1 + O; broken C-H in Cc1ccc(C)o1 360.9, O-O in OO 209.5; formed C-O in Cc1ccc(CO)o1 323.0, H-O in O 496.4; ΔH 570.4 - 819.4 = -249.0 kJ/mol